## Proton affinities of COCC(O)CC(F)(F)F (calculated, isolated molecules, 298.15 K, ±0.5 kcal/mol)

ion formed             atom  proton affinity (kcal/mol)
C[OH+]CC(O)CC(F)(F)F   O     195.7
COCC([OH2+])CC(F)(F)F  O     193.5